Calculated heats of reaction (gas phase, 298.15 K, machine-learned potential, ±0.03 eV)

reaction	type	heat of reaction (eV)
C=C(C)CC(=O)ON=COC(F)(F)F + Cl (hydrogen chloride) -> CC(C)(Cl)CC(=O)ON=COC(F)(F)F	addition of hydrogen chloride to the C=C bond	-0.715
C=C(C)CC(=O)ON=CS + BrBr (bromine) -> CC(Br)(CBr)CC(=O)ON=CS	addition of bromine to the C=C bond	-1.233
C=CC=NOC(=O)CC(=O)O + O (water) -> O=C(O)CC(=O)ON=CCCO	addition of water to the C=C bond	-0.234
C=CCC(=O)ON=Cc1ccc(N)cc1 + BrBr (bromine) -> Nc1ccc(C=NOC(=O)CC(Br)CBr)cc1	addition of bromine to the C=C bond	-1.276
C=CCCC(=O)ON=C + Br (hydrogen bromide) -> C=NOC(=O)CCC(C)Br	addition of hydrogen bromide to the C=C bond	-0.906
C=CCCC(=O)ON=CC(C)C + C (methane) -> C=CCCC(=O)ON=CC + CCC (propane)	exchange of groups with methane	0.168